Conformers (calculated, gas phase, atoms numbered as in the SMILES, hydrogens last, machine-learned potential, ±0.004 eV):

**CS(=O)(=O)[C@@H]1CCCN[C@H]2[C@H]1CC[C@@H]2NO**

| conformer | shape | relative energy (eV) |
| --- | --- | --- |
| 1 | C1-S2-C5-C6 -58°; C13-C14-N15-O16 -67°; C14-N15-O16-H36 126° | 0.000 |
| 2 | C1-S2-C5-C6 61°; C13-C14-N15-O16 168°; C14-N15-O16-H36 136°; hydrogen bond N9-H···O16 2.22 Å | 0.015 |
| 3 | C1-S2-C5-C6 -67°; C13-C14-N15-O16 62°; C14-N15-O16-H36 124° | 0.019 |
| 4 | C1-S2-C5-C6 -173°; C13-C14-N15-O16 168°; C14-N15-O16-H36 135°; hydrogen bond N9-H···O16 2.24 Å | 0.041 |
| 5 | C1-S2-C5-C6 66°; C13-C14-N15-O16 60°; C14-N15-O16-H36 127° | 0.042 |

**CS(=O)(=O)[C@@H]1CCCN[C@@H]2CCC[C@H]12**

| conformer | shape | relative energy (eV) |
| --- | --- | --- |
| 1 | C1-S2-C5-C6 54° | 0.000 |
| 2 | C1-S2-C5-C6 -72° | 0.005 |
| 3 | C1-S2-C5-C6 51° | 0.050 |
| 4 | C1-S2-C5-C6 -70° | 0.066 |
| 5 | C1-S2-C5-C6 -180° | 0.083 |

**CS(=O)(=O)[C@@H]1CCCN[C@H]2CCC[C@H]21**

| conformer | shape | relative energy (eV) |
| --- | --- | --- |
| 1 | C1-S2-C5-C6 -68° | 0.000 |
| 2 | C1-S2-C5-C6 56° | 0.005 |
| 3 | C1-S2-C5-C6 -178° | 0.017 |
| 4 | C1-S2-C5-C6 70° | 0.067 |
| 5 | C1-S2-C5-C6 -67° | 0.093 |